Tautomers (calculated, isolated molecules, 298.15 K, from a machine-learned potential, ±0.02 eV):

| tautomer A | tautomer B | ΔH (A to B) (eV) | ΔG (A to B) (eV) |
| --- | --- | --- | --- |
| [SiH3]C1CC1CC=S | [SiH3]C1CC1C=CS | -0.085 | -0.082 |
| NCOC(O)=C(N)C1CC1 | NCOC(=O)C(N)C1CC1 | -1.005 | -1.016 |
| NCOC(O)C(N)=C1CC1 | NCOC(=O)C(N)C1CC1 | -1.332 | -1.321 |
| N=C(C1CC1)C(O)OCN | NCOC(=O)C(N)C1CC1 | -0.713 | -0.736 |